Conformers of O/N=C/[C@H]1CCC[C@H](O)N1, calculated (isolated molecules, atoms numbered as in the SMILES, hydrogens last, machine-learned potential, ±0.1 kcal/mol):

{"conformer": "1", "shape": "H11-O1-N2-C3 -179°; N2-C3-C4-C5 -134°; C7-C8-O9-H21 -70°; C3 on C4 axial; O9 on C8 equatorial", "energy_above_the_lowest_kcal_per_mol": 0.00}
{"conformer": "2", "shape": "H11-O1-N2-C3 -180°; N2-C3-C4-C5 11°; C7-C8-O9-H21 -174°; C3 on C4 axial; O9 on C8 equatorial", "energy_above_the_lowest_kcal_per_mol": 0.51}
{"conformer": "3", "shape": "H11-O1-N2-C3 -180°; N2-C3-C4-C5 123°; C7-C8-O9-H21 -69°; C3 on C4 axial; O9 on C8 equatorial", "energy_above_the_lowest_kcal_per_mol": 0.66}
{"conformer": "4", "shape": "H11-O1-N2-C3 180°; N2-C3-C4-C5 10°; C7-C8-O9-H21 -65°; C3 on C4 axial; O9 on C8 equatorial", "energy_above_the_lowest_kcal_per_mol": 0.78}
{"conformer": "5", "shape": "H11-O1-N2-C3 -178°; N2-C3-C4-C5 111°; C7-C8-O9-H21 -174°; C3 on C4 axial; O9 on C8 equatorial", "energy_above_the_lowest_kcal_per_mol": 2.44}